Calculated conformers (gas phase, atoms numbered as in the SMILES, hydrogens last, ±0.004 eV)

O/N=C\[C@]12CC[C@H]1CC2:

{"conformer": "1", "shape": "H10-O1-N2-C3 -179°; N2-C3-C4-C5 159°", "energy_above_the_lowest_ev": 0.000}
{"conformer": "2", "shape": "H10-O1-N2-C3 180°; N2-C3-C4-C5 -69°", "energy_above_the_lowest_ev": 0.023}

O/N=C/[C@@]12CC[C@@H]3CCC[C@@H]3[C@@H]1CCOC2:

{"conformer": "1", "shape": "H17-O1-N2-C3 -180°; N2-C3-C4-C5 -142°; C3 on C4 axial; C16 on C4 equatorial; C8 on C7 axial; C10 on C11 equatorial; C13 on C12 axial; C3 on C4 equatorial; C5 on C4 axial; C11 on C12 equatorial", "energy_above_the_lowest_ev": 0.000}
{"conformer": "2", "shape": "H17-O1-N2-C3 179°; N2-C3-C4-C5 21°; C3 on C4 axial; C16 on C4 equatorial; C8 on C7 axial; C10 on C11 equatorial; C13 on C12 axial; C3 on C4 equatorial; C5 on C4 axial; C11 on C12 equatorial", "energy_above_the_lowest_ev": 0.005}
{"conformer": "3", "shape": "H17-O1-N2-C3 180°; N2-C3-C4-C5 114°; C3 on C4 axial; C16 on C4 equatorial; C8 on C7 axial; C10 on C11 equatorial; C13 on C12 axial; C3 on C4 equatorial; C5 on C4 axial; C11 on C12 equatorial", "energy_above_the_lowest_ev": 0.055}
{"conformer": "4", "shape": "H17-O1-N2-C3 -180°; N2-C3-C4-C5 4°", "energy_above_the_lowest_ev": 0.063}
{"conformer": "5", "shape": "H17-O1-N2-C3 -179°; N2-C3-C4-C5 -144°", "energy_above_the_lowest_ev": 0.072}

O/N=C/[C@@]12CC[C@@H]3CCC[C@H]3[C@@H]1CCOC2:

{"conformer": "1", "shape": "H17-O1-N2-C3 179°; N2-C3-C4-C5 29°", "energy_above_the_lowest_ev": 0.000}
{"conformer": "2", "shape": "H17-O1-N2-C3 -180°; N2-C3-C4-C5 10°", "energy_above_the_lowest_ev": 0.061}

O/N=C\[C@@]12CC[C@@H]3CCC[C@H]3[C@@H]1CCOC2:

{"conformer": "1", "shape": "H17-O1-N2-C3 179°; N2-C3-C4-C5 63°", "energy_above_the_lowest_ev": 0.000}
{"conformer": "2", "shape": "H17-O1-N2-C3 180°; N2-C3-C4-C5 -66°", "energy_above_the_lowest_ev": 0.018}
{"conformer": "3", "shape": "H17-O1-N2-C3 178°; N2-C3-C4-C5 55°", "energy_above_the_lowest_ev": 0.064}

O/N=C/[C@@]12CCC[C@@H](NO)[C@H]1CNCC2:

{"conformer": "1", "shape": "H16-O1-N2-C3 179°; N2-C3-C4-C5 -125°; C7-C8-N9-O10 -163°; C8-N9-O10-H26 121°; hydrogen bond N9-H···N2 2.13 Å", "energy_above_the_lowest_ev": 0.000}
{"conformer": "2", "shape": "H16-O1-N2-C3 -180°; N2-C3-C4-C5 14°; C7-C8-N9-O10 -147°; C8-N9-O10-H26 -128°", "energy_above_the_lowest_ev": 0.028}
{"conformer": "3", "shape": "H16-O1-N2-C3 179°; N2-C3-C4-C5 52°; C7-C8-N9-O10 -66°; C8-N9-O10-H26 122°", "energy_above_the_lowest_ev": 0.039}
{"conformer": "4", "shape": "H16-O1-N2-C3 -180°; N2-C3-C4-C5 -1°; C7-C8-N9-O10 -58°; C8-N9-O10-H26 -126°", "energy_above_the_lowest_ev": 0.071}
{"conformer": "5", "shape": "H16-O1-N2-C3 -178°; N2-C3-C4-C5 9°; C7-C8-N9-O10 74°; C8-N9-O10-H26 -117°", "energy_above_the_lowest_ev": 0.075}

O/N=C/[C@@]12CCC[C@H](NO)[C@@H]1CNCC2:

{"conformer": "1", "shape": "H16-O1-N2-C3 179°; N2-C3-C4-C5 17°; C7-C8-N9-O10 165°; C8-N9-O10-H26 125°; C3 on C4 axial; C15 on C4 equatorial; N9 on C8 equatorial; C12 on C11 axial; C3 on C4 equatorial; C5 on C4 axial; C8 on C11 equatorial", "energy_above_the_lowest_ev": 0.000}
{"conformer": "2", "shape": "H16-O1-N2-C3 -180°; N2-C3-C4-C5 -135°; C7-C8-N9-O10 164°; C8-N9-O10-H26 124°; C3 on C4 axial; C15 on C4 equatorial; N9 on C8 equatorial; C12 on C11 axial; C3 on C4 equatorial; C5 on C4 axial; C8 on C11 equatorial", "energy_above_the_lowest_ev": 0.046}
{"conformer": "3", "shape": "H16-O1-N2-C3 180°; N2-C3-C4-C5 -135°; C7-C8-N9-O10 61°; C8-N9-O10-H26 122°; C3 on C4 axial; C15 on C4 equatorial; N9 on C8 equatorial; C12 on C11 axial; C3 on C4 equatorial; C5 on C4 axial; C8 on C11 equatorial", "energy_above_the_lowest_ev": 0.078}
{"conformer": "4", "shape": "H16-O1-N2-C3 179°; N2-C3-C4-C5 15°; C7-C8-N9-O10 -60°; C8-N9-O10-H26 122°; C3 on C4 axial; C15 on C4 equatorial; N9 on C8 equatorial; C12 on C11 axial; C3 on C4 equatorial; C5 on C4 axial; C8 on C11 equatorial", "energy_above_the_lowest_ev": 0.094}
{"conformer": "5", "shape": "H16-O1-N2-C3 179°; N2-C3-C4-C5 -134°; C7-C8-N9-O10 -41°; C8-N9-O10-H26 -131°; C3 on C4 axial; C15 on C4 equatorial; N9 on C8 equatorial; C12 on C11 axial; C3 on C4 equatorial; C5 on C4 axial; C8 on C11 equatorial", "energy_above_the_lowest_ev": 0.122}